Electron affinities of radicals, computed (gas phase, 298.15 K, ±3 kJ/mol):

| radical | anion | electron affinity (kJ/mol) |
| --- | --- | --- |
| COC(=O)[C]1CCN(N)CC1 | COC(=O)[C-]1CCN(N)CC1 | 153.1 |
| O=[N+]([O-])C1CC[N]C1Cc1ccc2ncnnc2c1 | O=[N+]([O-])C1CC[N-]C1Cc1ccc2ncnnc2c1 | 189.3 |
| NC(=O)c1cccc(NC(=O)[CH]CO)c1 | NC(=O)c1cccc(NC(=O)[CH-]CO)c1 | 231.9 |
| [NH]C(=O)c1cccc(NC(=O)CCO)c1 | [NH-]C(=O)c1cccc(NC(=O)CCO)c1 | 318.9 |
| NC(=O)c1cccc([N]C(=O)CCO)c1 | NC(=O)c1cccc([N-]C(=O)CCO)c1 | 320.1 |